**Geometry, computed (isolated molecules, Å, at the energy minimum)**

14
C5H5NO2S
H 1.972 0.918 -0.841
S -1.624 -1.977 -0.026
H 0.208 -3.582 -0.231
C -0.001 -2.528 -0.191
H 1.940 -1.620 -0.361
O -2.080 0.602 -0.016
C 0.873 -1.493 -0.258
C 1.038 1.010 -0.299
C -1.123 -0.330 -0.051
C 0.247 -0.204 -0.165
H -0.323 3.249 1.140
H -1.656 1.430 0.278
N 0.856 2.206 0.124
O -0.326 2.320 0.898
SMILES: O/N=C\c1ccsc1O

36
C12H13N5O4S2
C -1.224 1.896 -0.146
C 2.086 -0.376 -0.028
C -0.564 3.514 -2.312
C -0.904 0.506 1.594
H -1.007 3.762 2.457
O -0.859 -4.262 -0.031
S -1.439 2.040 -1.929
N -1.209 3.020 0.539
C 1.592 -1.721 0.300
H 1.195 -4.133 -0.245
H -0.292 -3.855 1.922
O 2.218 -2.427 1.064
C -1.047 -3.569 1.181
N 3.125 1.589 -0.032
C 0.264 -2.174 -0.280
H -2.040 -3.794 1.560
N -1.094 0.648 0.282
S -0.645 -1.088 2.248
C -0.866 1.620 2.444
H -1.782 -1.752 0.281
C 0.286 -3.676 -0.640
H -0.704 1.512 3.506
H -1.026 4.343 -1.789
H -0.656 3.625 -3.391
O -2.831 2.207 -2.201
H 0.780 0.344 -1.591
N 2.198 1.629 -0.963
H 0.215 -3.850 -1.710
C -1.029 2.859 1.863
H -0.021 -1.561 -1.132
O -0.734 0.928 -2.518
C -0.880 -2.106 0.774
N 1.579 0.453 -0.969
C 3.089 0.374 0.556
H 3.752 0.099 1.354
H 0.476 3.378 -2.021
SMILES: CS(=O)(=O)c1nccc(S[C@@H]2COC[C@@H]2C(=O)c2cnn[nH]2)n1